Deprotonation enthalpies, computed (isolated molecules, 298.15 K, machine-learned potential, ±0.7 kcal/mol)

**C=Cn1nnc(N(CC(O)C(C)=O)C(=O)c2ncsn2)n1**

ion formed: atom, deprotonation enthalpy (kcal/mol)
C=Cn1nnc(N(CC(O)C([CH2-])=O)C(=O)c2ncsn2)n1: C, 352.5
C=Cn1nnc(N(C[C-](O)C(C)=O)C(=O)c2ncsn2)n1: C, 354.3
C=Cn1nnc(N(CC([O-])C(C)=O)C(=O)c2ncsn2)n1: O, 359.9

**C=Cn1nnc(NO)n1**

C=Cn1nnc([N-]O)n1: N, 345.8
C=Cn1nnc(N[O-])n1: O, 355.9

**C=Cn1nnc2c1C(S(C)(=O)=O)C(C(N)=O)(C(=O)OB(O)O)SC2**

C=Cn1nnc2c1[C-](S(C)(=O)=O)C(C(N)=O)(C(=O)OB(O)O)SC2: C, 327.8
C=Cn1nnc2c1C(S(C)(=O)=O)C(C(N)=O)(C(=O)OB([O-])O)SC2: O, 330.5
C=Cn1nnc2c1C(S(C)(=O)=O)C(C([NH-])=O)(C(=O)OB(O)O)SC2: N, 331.9
C=Cn1nnc2c1C(S([CH2-])(=O)=O)C(C(N)=O)(C(=O)OB(O)O)SC2: C, 346.5

**CC#CC1CCC(C(=O)CC2CCCCC2C(N)=O)CC1**

CC#CC1CCC(C(=O)[CH-]C2CCCCC2C(N)=O)CC1: C, 352.1
CC#CC1CCC(C(=O)CC2CCCCC2C([NH-])=O)CC1: N, 356.5
CC#CC1CCC(C(=O)CC2CCCC[C-]2C(N)=O)CC1: C, 373.0

**CC#Cc1nncc(B(O)O)c1COC(F)(F)F**

CC#Cc1nncc(B([O-])O)c1COC(F)(F)F: O, 332.0

**CC#Cn1c(SC)cnc1C=NO**

CC#Cn1c(SC)cnc1C=N[O-]: O, 346.8